Calculated positions (Å), a relaxed molecule. Atoms in the order of the SMILES, hydrogens last

21
C6H14O
C 2.02 -0.29 -0.29
C 0.88 0.24 0.57
O 1.00 1.65 0.73
C -0.52 -0.04 0.02
C -0.73 0.63 -1.34
C -1.55 0.51 1.01
C -0.73 -1.55 -0.11
H 2.98 -0.04 0.18
H 1.98 -1.37 -0.39
H 2.01 0.17 -1.28
H 0.94 -0.24 1.56
H 1.89 1.84 1.03
H -0.08 0.20 -2.10
H -0.54 1.70 -1.28
H -1.76 0.48 -1.67
H -2.56 0.29 0.67
H -1.45 1.58 1.12
H -1.42 0.05 2.00
H -1.76 -1.76 -0.37
H -0.10 -1.98 -0.89
H -0.51 -2.06 0.83

Bonds of each atom but hydrogen, with their lengths:
C1: C2 1.52, H8 1.10, H9 1.09, H10 1.09
C2: C1 1.52, O3 1.42, C4 1.53, H11 1.10
O3: C2 1.42, H12 0.96
C4: C2 1.53, C5 1.53, C6 1.53, C7 1.53
C5: C4 1.53, H13 1.09, H14 1.09, H15 1.09
C6: C4 1.53, H16 1.09, H17 1.08, H18 1.10
C7: C4 1.53, H19 1.08, H20 1.09, H21 1.09

C2 [C@@H]: H11, O3, C4 clockwise seen from C1

SMILES: C[C@@H](O)C(C)(C)C